## Enthalpies of isomers, computed (gas phase, 298.15 K)

### C10H19N5O4SSi (±0.04 eV)

| isomer | relative enthalpy (eV) |
| --- | --- |
| CSc1cnnc([Si](C)(C)C[N+](=O)[O-])c1CC(O)(O)NN | 4.760 |
| C[Si](C)(C)n1cnnc1NC(=O)[C@@H]1CCO[C@H]1S(N)(=O)=O | 0.000 |

### C7H10O2 (±0.018 eV)

| isomer | relative enthalpy (eV) |
| --- | --- |
| C#CC/C=C\OCOC | 3.344 |
| O/C=C/[C@@H]1C[C@@H]1[C@@H]1CO1 | 2.896 |
| CC#C/C=C/[C@@H](O)OC | 2.651 |
| C=CC(=C)CO/C=C\O | 2.393 |
| C#CCCC(=O)CCO | 2.018 |
| C#CCC(=O)[C@@H](O)CC | 1.991 |
| C=C(C)C(=O)C[C@@H]1CO1 | 1.935 |
| OCCC1C=COC=C1 | 1.558 |
| C/C=C/C=C/C(=O)OC | 0.808 |
| C=C(C)[C@@H]1C[C@H]1C(=O)O | 0.730 |
| CC(=O)[C@@H]1CCCC1=O | 0.061 |
| O=C(O)C[C@@H]1C=CCC1 | 0.000 |

### C7H10N2O4 (±0.02 eV)

| isomer | relative enthalpy (eV) |
| --- | --- |
| CC(=O)N[C@@H]1NC(=O)[C@H]1OC(C)=O | 1.442 |
| CC(=O)N[C@@H]1C(=O)N[C@H]1OC(C)=O | 1.338 |
| CN(C)[C@@H]1C(=O)NC(=O)[C@H]1C(=O)O | 1.042 |
| COC[C@@H]1C(=O)NC(=O)[C@H]1C(N)=O | 0.729 |
| NC(=O)[C@@H]1CCN(C(=O)O)C(=O)C1 | 0.000 |